# Geometry (calculated, gas phase, Å, at the energy minimum)

## Nc1nc(C(=O)N[C@@H]2CC[C@@H]3CC[C@H]3C2)cs1, C12H17N3OS

34
C12H17N3OS
N -3.7560 -2.5308 2.3558
C -3.6388 -1.2216 1.9482
N -2.7229 -0.8010 1.1315
C -2.8186 0.5697 0.9765
C -1.8718 1.2965 0.0869
O -1.9357 2.5068 -0.0751
N -0.9621 0.4966 -0.5054
C 0.0632 1.0137 -1.3982
C 0.5459 -0.1306 -2.3057
C 1.3865 -1.2115 -1.5971
C 2.4892 -0.4616 -0.8902
C 3.4726 -0.8994 0.2152
C 3.3297 0.5481 0.7766
C 1.9461 0.5704 0.0935
C 1.1973 1.6858 -0.5909
C -3.8086 1.1834 1.6707
S -4.6779 0.0172 2.5886
H -3.2683 -3.1702 1.7498
H -4.6850 -2.8351 2.5901
H -1.0104 -0.4839 -0.2825
H -0.4190 1.7725 -2.0154
H 1.1612 0.3110 -3.0929
H -0.3249 -0.5715 -2.7936
H 0.7841 -1.7661 -0.8709
H 1.7485 -1.9328 -2.3317
H 3.0757 0.0819 -1.6413
H 3.0148 -1.6190 0.8946
H 4.4606 -1.2485 -0.0762
H 3.3786 0.6946 1.8530
H 4.0297 1.2221 0.2824
H 1.2582 0.0474 0.7674
H 0.7551 2.4140 0.0890
H 1.8558 2.2212 -1.2803
H -4.0528 2.2307 1.6773

Rotational constants (GHz): 0.799, 0.211, 0.194

## Nc1nc(C(=O)N[C@@H]2CC[C@H]3CC[C@H]3C2)cs1, C12H17N3OS

34
C12H17N3OS
N 4.8681 0.5172 3.5036
C 4.4887 -0.1017 2.3341
N 3.3279 0.0579 1.7774
C 3.2782 -0.6298 0.5791
C 2.0453 -0.6150 -0.2544
O 1.9701 -1.2381 -1.3039
N 1.0516 0.1444 0.2517
C -0.2483 0.2345 -0.3838
C -0.9068 1.5676 -0.0605
C -2.1956 1.7075 -0.8623
C -3.2102 0.6131 -0.5342
C -3.9807 0.1356 -1.7879
C -2.9009 -0.9563 -1.9769
C -2.5648 -0.7970 -0.4760
C -1.1446 -0.9260 0.0435
C 4.3969 -1.3154 0.2349
S 5.6028 -1.0946 1.4408
H 5.5238 0.0111 4.0734
H 4.0832 0.8747 4.0230
H 1.2139 0.5683 1.1511
H -0.0670 0.1762 -1.4589
H -0.2199 2.3815 -0.2967
H -1.1193 1.6170 1.0136
H -1.9362 1.6592 -1.9239
H -2.6479 2.6871 -0.7008
H -3.8043 0.8989 0.3348
H -4.1240 0.8607 -2.5879
H -4.9416 -0.3050 -1.5262
H -3.2214 -1.9385 -2.3165
H -2.0868 -0.6137 -2.6146
H -3.2214 -1.4600 0.0905
H -0.6966 -1.8673 -0.2815
H -1.1630 -0.9366 1.1381
H 4.5507 -1.9175 -0.6426

Rotational constants (GHz): 1.297, 0.164, 0.153

## Nc1nc(C(F)(F)C(F)(F)F)nnc1CO, C6H5F5N4O

21
C6H5F5N4O
N 1.6663 1.7645 0.4603
C 0.6480 0.8830 0.4127
N -0.0601 0.7714 -0.6997
C -1.0507 -0.1210 -0.6391
C -1.8668 -0.2808 -1.9128
F -3.0928 -0.7453 -1.6418
F -1.9906 0.9053 -2.5334
C -1.2201 -1.2566 -2.9181
F -0.0123 -0.8281 -3.2679
F -1.1000 -2.4609 -2.3747
F -1.9671 -1.3528 -4.0080
N -1.3918 -0.9069 0.3607
N -0.6832 -0.7715 1.4981
C 0.2961 0.1010 1.5525
C 1.0095 0.2594 2.8627
O 2.4247 0.1772 2.7210
H 1.9190 2.2061 -0.4062
H 2.3761 1.6238 1.1599
H 0.8156 1.2527 3.2673
H 0.6223 -0.4832 3.5583
H 2.6578 -0.7375 2.5482

Rotational constants (GHz): 1.164, 0.300, 0.288

## Nc1nc(/C=C(/C(F)F)[C@@H](O)[C@@H]2CCC[C@@H]3SCN[C@@H]23)cs1, C14H19F2N3OS2

41
C14H19F2N3OS2
N 4.0822 -3.0744 -0.6741
C 2.7443 -3.3554 -0.5425
N 1.8021 -2.5682 -0.9655
C 0.5552 -3.1466 -0.7662
C -0.6627 -2.4696 -1.2019
C -0.8354 -1.1443 -1.2984
C -2.0645 -0.6231 -1.9836
F -2.7468 -1.6002 -2.6288
F -2.9557 -0.0804 -1.0888
C 0.2319 -0.1306 -0.9344
O 1.0370 0.0911 -2.0900
C -0.2877 1.2135 -0.4151
C 0.7583 2.3258 -0.5705
C 0.2737 3.6570 0.0036
C -0.1642 3.5483 1.4654
C -1.2027 2.4462 1.5728
S -1.7953 2.0665 3.2459
C -1.7184 0.2342 2.9016
N -1.4965 0.0423 1.4892
C -0.6184 1.1233 1.0706
C 0.5809 -4.3859 -0.2011
S 2.2022 -4.8643 0.1221
H 4.2685 -2.0981 -0.8347
H 4.6933 -3.4959 0.0032
H -1.4713 -3.1194 -1.5085
H -1.8233 0.1543 -2.7083
H 0.8491 -0.5634 -0.1449
H 1.5290 -0.7334 -2.1962
H -1.1839 1.5217 -0.9613
H 1.6753 2.0153 -0.0592
H 1.0132 2.4401 -1.6212
H 1.0629 4.4037 -0.0933
H -0.5706 4.0154 -0.5927
H 0.6874 3.2945 2.1020
H -0.5604 4.5007 1.8181
H -2.0655 2.7036 0.9515
H -0.8827 -0.1690 3.4688
H -2.6424 -0.2358 3.2240
H -2.3753 0.1109 0.9894
H 0.3296 0.9693 1.6040
H -0.2521 -5.0196 0.0486

Rotational constants (GHz): 0.332, 0.144, 0.135